# Bonds broken and formed, computed (gas phase, 298.15 K, bond dissociation enthalpies in kJ/mol, ±1.9 kJ/mol)

NN1CCC(S)C1 + N → NN + SC1CCNC1
Broken: N-N in NN1CCC(S)C1 254, N-H in N 449
Formed: N-N in NN 274, N-H in SC1CCNC1 385
ΔH = 703 - 659 = 44 kJ/mol